Tautomeric equilibria, computed (isolated molecules, 298.15 K, ±0.4 kcal/mol)

tautomer A,tautomer B,ΔH (A to B) (kcal/mol),ΔG (A to B) (kcal/mol),B at equilibrium (%)
CC1CCN(N)C(=O)C1,CC1C=C(O)N(N)CC1,22.0,23.1,<1